## Geometry, calculated (gas phase, Å, at the energy minimum)

27
C7H16O3Si
H -2.9106 2.7815 -2.9073
C 1.7955 -2.0965 2.7553
H -1.2058 3.8112 -1.3829
H 2.0854 -2.5735 -0.4766
H 1.5733 -1.4810 3.6280
C -1.1379 -2.0041 1.8459
H -1.6325 2.3716 -4.0556
H -2.0209 4.0655 -3.7337
C 0.0088 1.6615 -0.6115
Si 0.6342 -1.7240 1.3425
O 0.7033 2.5344 -0.1616
O -0.8556 1.7904 -1.6169
H 0.9490 -3.8129 0.0531
H 0.6210 0.7572 1.7456
C -0.9213 3.1162 -2.1709
H 2.8344 -1.9188 2.4747
H 0.3990 -2.4981 -0.9877
H -1.3079 -3.0477 2.1140
H 1.8831 0.3289 0.6081
H 1.7083 -3.1416 3.0567
C -1.9344 3.0774 -3.2849
H 0.0683 3.3967 -2.5271
H -1.4078 -1.3903 2.7058
H -1.8130 -1.7520 1.0278
O -0.0318 0.3965 -0.1924
C 0.8583 0.0994 0.9071
C 1.0578 -2.7478 -0.1556

Structure: CCOC(=O)OC[Si](C)(C)C

29
C11H13F2NO2
H -0.9848 -3.0577 -0.5444
H -0.7777 1.7650 -2.6482
C -1.0933 -1.3706 0.8096
C -0.2593 1.1951 -1.8880
F -2.5898 1.0610 3.1879
C 1.7888 0.5910 -0.7699
F -0.7514 -0.1004 3.4303
C -1.7388 -2.4987 0.0071
C -0.3198 -0.4283 -0.0835
C 1.1350 1.3490 -1.7623
H 1.5746 -0.8410 0.8040
C -2.1591 -0.6368 1.6269
O 3.7276 -0.0896 0.3836
O 3.9691 1.4801 -1.1807
C 3.2367 0.7241 -0.5729
H -2.8942 -0.1742 0.9654
H 1.2624 2.8531 -3.1261
C 1.0469 -0.2793 0.0464
N 1.8003 2.1787 -2.6166
H -2.6902 -1.3373 2.2729
H -2.4547 -2.1002 -0.7128
H 4.6733 0.0981 0.4224
H -2.0311 0.2464 -1.2131
H 2.7609 2.3886 -2.4034
C -1.5888 0.4431 2.5020
H -2.2699 -3.1876 0.6639
H -0.3820 -1.8106 1.5116
C -0.9604 0.3327 -1.0746
H -1.0303 1.2063 1.9626

Structure: C[C@H](CC(F)F)c1ccc(N)c(C(=O)O)c1

18
C8H4ClNO4
C -0.8075 -1.2806 -0.8440
O 2.3141 -0.4979 2.6671
C -0.2842 -0.2691 -0.0334
O -0.4122 -1.5831 1.9531
H 0.2956 2.0805 -2.4157
C -0.1405 -0.5401 1.4037
C 0.3046 0.5881 2.3375
C 0.1135 0.9439 -0.5965
O 1.4348 0.4932 4.4064
C -0.5350 0.1351 -2.7535
C -0.0088 1.1491 -1.9634
O -0.1631 1.6666 2.4629
N 1.4496 0.1409 3.2490
H 0.5145 1.7341 0.0216
Cl -0.6942 0.3869 -4.4509
C -0.9371 -1.0816 -2.2065
H -1.3401 -1.8509 -2.8475
H -1.1039 -2.2151 -0.3899

Structure: O=C(C(=O)[N+](=O)[O-])c1ccc(Cl)cc1

13
C4H5NO2S
C -1.0781 -1.0565 -0.9829
C 0.2643 0.5625 1.0672
O 0.6952 2.0845 -0.6345
C 0.9702 -0.5303 0.3048
C 0.2255 -1.2400 -0.7272
H -0.6485 0.2141 1.5414
O -1.2678 2.1384 0.2905
N -0.1409 1.6873 0.1558
H 0.7968 -1.9659 -1.2895
H 0.9337 1.0016 1.7997
H -1.5676 -1.6293 -1.7560
H -1.6876 -0.3447 -0.4437
S 2.5048 -0.9218 0.6743

Structure: C=CC(=S)C[N+](=O)[O-]

28
C12H9N7
H 2.7006 -4.2638 -1.0452
C 0.9069 -0.0355 -0.8375
C 2.8113 -1.7330 -2.0298
C -0.9046 -1.3720 1.3168
N 1.1975 -4.0974 0.3034
C 1.9391 -2.2317 -1.0407
H -3.4824 1.9322 2.5925
H 1.7088 1.4651 -2.1069
N -1.1272 3.7839 -0.2661
H -2.2180 5.5810 0.1541
H 0.1811 0.6219 -0.3860
N -1.2281 2.5850 0.2428
C -2.0570 4.5395 0.3595
N -2.2019 2.6492 1.1492
H -1.4108 -2.0400 2.0195
C 0.1612 -2.0262 0.5496
C -2.6804 1.6015 1.9548
N 0.2726 -3.2985 0.8892
H 3.5378 -2.3968 -2.4788
H -2.7389 -0.3429 2.6692
C 2.7236 -0.4157 -2.4054
C 0.9830 -1.3906 -0.4389
C -2.2437 0.3352 1.9772
C 1.9804 -3.5810 -0.6097
C 1.7686 0.4290 -1.8046
H 3.3862 -0.0214 -3.1628
N -2.7502 3.8607 1.2538
N -1.2155 -0.1376 1.1808

Structure: C(=C/n1ncnn1)/N=C/c1nncc2ccccc12

28
C12H9N7
H -3.8870 0.5521 -0.6366
C -1.2336 -3.9593 -1.2611
N 3.4023 5.2352 2.0117
C 1.8065 1.2422 0.6842
C 4.3306 4.2554 1.9452
C -3.3665 -2.7086 -1.3643
H -5.1008 -1.4692 -1.3845
C -1.9943 -0.4082 -0.5104
H -1.7269 -4.8659 -1.5910
C -1.9813 -2.7652 -1.1067
C -3.3453 -0.3741 -0.7662
H 0.5788 2.9761 0.8881
C -4.0387 -1.5245 -1.1932
N 0.0493 -4.0684 -1.0288
N 2.5515 3.4115 1.3883
H 2.0833 -1.1710 0.1198
N 3.8298 3.0944 1.5561
H 5.3684 4.3990 2.1807
H 2.8100 0.8366 0.7781
C 1.5537 2.5243 0.9650
C 1.0653 -0.7894 0.0126
N 2.2738 4.6836 1.6541
N 0.7284 -2.9722 -0.6116
C 0.1157 -1.8134 -0.4426
H -3.8811 -3.6016 -1.6921
N 0.7589 0.4293 0.2651
C -1.2852 -1.6197 -0.6767
H -1.4658 0.4712 -0.1833

Structure: C(=C\n1ncnn1)/N=C/c1nncc2ccccc12